# Heats of reaction (computed, isolated molecules, 298.15 K, ±0.5 to 1.3 kcal/mol)

reaction: type, ΔH (kcal/mol), Gibbs energy of reaction (kcal/mol)
C=CCOC(=O)c1cccc(-c2ccccc2)c1 + ClCl (chlorine) → C=CC(Cl)OC(=O)c1cccc(-c2ccccc2)c1 + Cl (hydrogen chloride): chlorination of a saturated carbon, -29.7, -28.9
C=CCOC(=O)c1cccc(-c2ccccc2)c1 + ClCl (chlorine) → C=CCOC(=O)c1cccc(-c2ccccc2)c1Cl + Cl (hydrogen chloride): chlorination of the aromatic ring, -22.2, -21.6
CC(C)(C)CNCCN + ClCl (chlorine) → CC(C)(C)CNC(Cl)CN + Cl (hydrogen chloride): chlorination of a saturated carbon, -36.1, -35.3
CC(C)(C)CNCCN + ClCl (chlorine) → CC(C)(CCl)CNCCN + Cl (hydrogen chloride): chlorination of a saturated carbon, -29.7, -28.9
CC(=O)OC=CCl + [H][H] (hydrogen) → CC(=O)OCCCl: hydrogenation of the C=C bond, -30.7, -21.9
CC(=O)OC=CCl + ClCl (chlorine) → O=C(CCl)OC=CCl + Cl (hydrogen chloride): chlorination of a saturated carbon, -22.2, -21.5
COCC(=O)c1cccc(N(C)C)c1 + C#N (hydrogen cyanide) → COCC(O)(C#N)c1cccc(N(C)C)c1: addition of hydrogen cyanide to the carbonyl group, -11.7, -0.4
COCC(=O)c1cccc(N(C)C)c1 + O[N+](=O)[O-] (nitric acid) → COCC(=O)c1cc(N(C)C)ccc1[N+](=O)[O-] + O (water): nitration of the aromatic ring with nitric acid, -29.7, -28.1
NC(=O)c1snnc1SCO + ClCl (chlorine) → NC(=O)c1snnc1SC(O)Cl + Cl (hydrogen chloride): chlorination of a saturated carbon, -29.6, -28.7
NC(=O)c1snnc1SCO → NC(=O)c1snnc1SC=O + [H][H] (hydrogen): loss of hydrogen from the alcohol, 18.1, 8.8
CC(=O)OC1CCCC(C=O)C1 + ClCl (chlorine) → O=CC1CCCC(OC(=O)CCl)C1 + Cl (hydrogen chloride): chlorination of a saturated carbon, -22.8, -21.9
CC(=O)OC1CCCC(C=O)C1 + O (water) → CC(=O)O (acetic acid) + O=CC1CCCC(O)C1: hydrolysis of the C(=O)-O bond, 4.1, 3.3
CC(C)C1=CCC1 + ClCl (chlorine) → CC(C)(Cl)C1=CCC1 + Cl (hydrogen chloride): chlorination of a saturated carbon, -33.2, -32.3
CC(C)C1=CCC1 + O (water) → CC(C)C1CCC1O: addition of water to the C=C bond, -14.4, -2.6
CC(=O)c1ccc(N(C)C)nn1 + ClCl (chlorine) → CC(=O)c1cc(Cl)c(N(C)C)nn1 + Cl (hydrogen chloride): chlorination of the aromatic ring, -24.5, -23.2
CC(=O)c1ccc(N(C)C)nn1 + C (methane) → CC=O (acetaldehyde) + Cc1ccc(N(C)C)nn1: exchange of groups with methane, 11.4, 9.1
CSC(C)(C)CCc1ccccc1 + O[N+](=O)[O-] (nitric acid) → CSC(C)(C)CCc1cccc([N+](=O)[O-])c1 + O (water): nitration of the aromatic ring with nitric acid, -31.1, -29.3
CSC(C)(C)CCc1ccccc1 + ClCl (chlorine) → CSC(C)(CCl)CCc1ccccc1 + Cl (hydrogen chloride): chlorination of a saturated carbon, -28.6, -27.7
C#CC1(C(=O)NC(C(N)=O)(c2ncncn2)N(C)C)CC(F)CS1 + O[N+](=O)[O-] (nitric acid) → C#CC1(C(=O)NC(C(N)=O)(c2ncnc([N+](=O)[O-])n2)N(C)C)CC(F)CS1 + O (water): nitration of the aromatic ring with nitric acid, -22.8, -21.1
C#CC1(C(=O)NC(C(N)=O)(c2ncncn2)N(C)C)CC(F)CS1 + O (water) → C#CC1(C(=O)NC(C(=O)O)(c2ncncn2)N(C)C)CC(F)CS1 + N (ammonia): hydrolysis of the C(=O)-N bond, 8.8, 9.0
O=[N+]([O-])C1CCCC(C2CC2)O1 + ClCl (chlorine) → O=[N+]([O-])C1(Cl)CCCC(C2CC2)O1 + Cl (hydrogen chloride): chlorination of a saturated carbon, -27.0, -26.3
O=[N+]([O-])C1CCCC(C2CC2)O1 + ClCl (chlorine) → O=[N+]([O-])C1CCC(Cl)C(C2CC2)O1 + Cl (hydrogen chloride): chlorination of a saturated carbon, -27.3, -26.8
C1CC2NCOCC2CO1 + ClCl (chlorine) → ClC1NC2CCOCC2CO1 + Cl (hydrogen chloride): chlorination of a saturated carbon, -31.6, -31.0
C1CC2NCOCC2CO1 + ClCl (chlorine) → ClC1OCNC2CCOCC21 + Cl (hydrogen chloride): chlorination of a saturated carbon, -33.9, -33.2